**Geometry (calculated, gas phase, Å, at the energy minimum)**

24
C9H12O3
H 1.5113 1.3843 1.3677
H 3.6635 0.4454 -0.4091
O -2.4102 -0.6731 -1.2648
H 2.6468 1.8401 -0.8123
H 1.5045 0.2766 -2.4160
H -2.4510 1.1122 -0.2175
H -3.6130 -0.1232 0.2975
C -1.1780 -1.2353 -1.3085
O -0.7924 -1.8687 -2.2460
H 1.9531 -1.0941 -1.3920
H 0.0272 1.1438 -0.6139
H -0.4251 0.0540 2.7475
C -2.5947 0.0489 -0.0370
C 2.6393 0.7938 -0.5126
C 1.6813 0.5621 0.6761
C -1.5416 -0.5011 0.9180
C -1.1327 0.4561 2.0021
C 0.5713 0.2320 -0.3528
H 0.1468 -1.7740 0.2817
O -1.5307 1.5928 2.0841
C 1.6818 -0.0388 -1.3917
H 1.9604 -0.3314 1.2375
C -0.4068 -0.8944 -0.0429
H -1.9110 -1.4080 1.4048

Structure: O=C[C@H]1COC(=O)[C@H]1C1CCC1

24
C9H12O3
C -0.4965 2.1915 0.5599
H 1.5311 0.3609 2.0529
C 0.2975 0.9113 0.2208
C 0.4140 -1.4953 -0.7314
H 1.2259 1.1791 -0.2900
C 0.3117 -2.4369 0.4365
H -1.3450 -0.4362 -0.0477
H 1.1734 2.8357 1.8184
C -0.1744 -2.0416 -2.0249
C -0.7264 0.1823 -1.9689
O -1.0757 1.2526 -2.3698
H 1.4661 -1.2260 -0.8648
O -0.5689 -0.8869 -2.7833
H -0.4189 3.0295 -0.1252
C 0.2632 2.2445 1.9031
C -0.3903 -0.2012 -0.5340
H 0.5345 -2.6037 -2.6245
O -0.3061 -3.4740 0.4136
H -0.2836 2.5564 2.7889
H -1.5499 1.9555 0.7126
H 0.8323 -2.1144 1.3540
H -0.2261 0.1362 2.1934
C 0.5606 0.7384 1.7354
H -1.0488 -2.6579 -1.8250

Structure: O=C[C@H]1COC(=O)[C@@H]1C1CCC1

24
C11H9ClO3
H 0.2697 -3.5657 -1.6303
C -1.4682 -0.8955 0.5535
C 0.8380 2.8472 0.6546
C -0.2093 -2.8140 -1.0210
C 0.1468 -1.4750 -1.1278
C -1.1982 -3.1791 -0.1189
C -0.0209 0.9238 -0.4374
H 1.0967 3.2751 1.6182
O 2.7692 0.6152 -0.9397
H -1.9830 -0.1558 1.1512
O -0.5640 3.0374 0.4495
H 1.3815 3.3683 -0.1354
H -2.6094 -2.5338 1.3573
H 0.9217 -1.1811 -1.8230
C -1.8338 -2.2304 0.6705
Cl -1.6533 -4.8434 0.0193
H 0.8431 0.8814 1.5443
C -1.1044 1.9654 -0.1928
C 1.0508 1.3291 0.5690
C 2.4606 0.9858 0.1660
H 0.3704 1.1136 -1.4416
H 3.2287 1.1153 0.9477
C -0.4747 -0.5050 -0.3433
O -2.2583 1.9213 -0.4900

Structure: O=C[C@H]1COC(=O)[C@@H]1c1ccc(Cl)cc1